# Calculated molecules in contact (isolated molecules, best geometry found, against the relaxed molecules far apart, from a machine-learned potential, ±0.1 kcal/mol)

{"pair": "CC(=N)C1CC1 with benzene, c1ccccc1", "binding_energy_kcal_per_mol": 4.1}
{"pair": "acetate, CC(=O)[O-] with dimethyl ether, COC", "binding_energy_kcal_per_mol": 9.4}

16
CC(=O)[O-] and COC, binding energy 9.4 kcal/mol
C 0.300 -1.236 -3.057
C 0.213 -0.838 -1.570
O -0.949 -0.668 -1.128
O 1.298 -0.718 -0.954
H -0.120 -0.433 -3.665
H 1.329 -1.422 -3.361
H -0.307 -2.125 -3.234
C 0.954 0.796 2.032
O -0.175 1.644 2.146
C -1.343 0.946 1.751
H 1.831 1.400 2.261
H 0.892 -0.023 2.761
H 1.042 0.364 1.031
H -2.161 1.666 1.755
H -1.573 0.149 2.471
H -1.232 0.497 0.760